## Geometry of CN(C)[C@H]1C[C@@H]2COCO[C@]23[C@@H](C1)N(CCO)C[C@@H]3NO, C14H27N3O4, calculated (gas phase, Å, at the energy minimum)

48
CN(C)[C@H]1C[C@@H]2COCO[C@]23[C@@H](C1)N(CCO)C[C@@H]3NO C14H27N3O4
H 0.259 1.242 -0.255
H -2.779 -0.736 2.225
H 3.929 1.224 0.749
C 2.298 1.164 2.937
H -3.248 3.179 -0.336
H 1.489 0.805 3.567
C 1.208 -0.610 -3.711
H -2.665 1.359 1.275
H -2.119 -3.468 0.024
H 2.469 2.210 3.184
C 0.181 0.226 -0.655
H -0.104 -1.745 -2.415
H 2.296 -0.038 -0.981
O -1.143 -1.751 -0.317
C 0.661 -1.023 1.885
H 3.110 2.744 1.151
H 2.639 1.863 -0.292
C -1.676 0.814 -1.873
C -2.161 0.435 -0.449
C -1.794 -1.211 2.325
N -2.365 1.643 0.348
O -3.545 2.280 -0.182
H -2.306 0.383 -2.646
H 0.854 -1.027 2.958
C -0.716 -0.395 1.624
H -0.719 0.632 1.995
H 2.072 -0.784 -3.064
C -2.122 -2.452 0.406
N -0.283 0.363 -2.036
H -3.084 -0.146 -0.495
O -1.848 -2.520 1.775
C -0.988 -0.388 0.118
C -0.088 -0.783 -2.931
H -1.575 -1.332 3.384
C 1.497 -0.467 -0.381
H 1.248 -1.337 -4.522
C 1.796 -0.342 1.120
H 0.875 1.249 -3.609
H -3.107 -1.990 0.259
H 2.731 -0.889 1.331
O 1.269 0.679 -4.284
H -0.910 -0.774 -3.647
H 1.437 -1.528 -0.627
H 0.632 -2.067 1.576
H 3.210 0.597 3.186
C 2.960 1.748 0.740
N 1.950 1.060 1.529
H -1.726 1.900 -1.963

Rotational constants (GHz): 0.327, 0.297, 0.229